Calculated enthalpies of isomers (gas phase, 298.15 K)

C14H23ClN2 (±0.3 kcal/mol)

| isomer | relative enthalpy (kcal/mol) |
| --- | --- |
| CC(C)[C@@H]1Cc2cc[nH]c2N([C@H](C)Cl)C[C@H]1C | 0.0 |
| CC(C)[C@@H]1Cc2cc[nH]c2N([C@@H](C)Cl)C[C@@H]1C | 1.2 |
| CC(C)[C@@H]1Cc2cc[nH]c2N([C@@H](C)Cl)C[C@H]1C | 1.5 |
| CC(C)[C@@H]1Cc2cc[nH]c2N([C@H](C)Cl)C[C@@H]1C | 1.8 |

C9H14O3 (±0.2 kcal/mol)

| isomer | relative enthalpy (kcal/mol) |
| --- | --- |
| CCCC(=O)/C=C/COC(C)=O | 0.0 |
| CCCC(=O)/C=C\COC(C)=O | 0.5 |

C7H7N (±0.18 kcal/mol)

| isomer | relative enthalpy (kcal/mol) |
| --- | --- |
| CC#C/C=C\CC#N | 0.0 |
| CC#C/C=C/CC#N | 0.3 |

C15H10N4O3S (±1 kcal/mol)

| isomer | relative enthalpy (kcal/mol) |
| --- | --- |
| O=Cc1ccc(Oc2nnc(C(=O)Nc3cccnc3)s2)cc1 | 0.0 |
| O=[N+]([O-])c1cccc2c1sc1cccc(CCc3nnon3)c12 | 77.6 |

C12H22N2O3S (±0.3 kcal/mol)

| isomer | relative enthalpy (kcal/mol) |
| --- | --- |
| CCO[C@@H]1CO[C@H](NC(C)=O)S[C@@H]2CCCN[C@@H]12 | 0.0 |
| CCO[C@@H]1CO[C@@H](NC(C)=O)S[C@H]2CCCN[C@H]21 | 0.8 |
| CCO[C@@H]1CO[C@@H](NC(C)=O)S[C@H]2CCCN[C@@H]21 | 1.3 |
| CCO[C@@H]1CO[C@@H](NC(C)=O)S[C@@H]2CCCN[C@H]12 | 3.9 |

C11H13NO (±0.2 kcal/mol)

| isomer | relative enthalpy (kcal/mol) |
| --- | --- |
| C=CC/C(=N\O)c1ccc(C)cc1 | 0.0 |
| C=CC/C(=N/O)c1ccc(C)cc1 | 2.3 |